## Conformers, computed (isolated molecules, atoms numbered as in the SMILES, hydrogens last, ±0.1 kcal/mol)

### COc1c(S)ccnc1N(CCOCCO)c1nnn[nH]1

{"conformer": "1", "shape": "C1-O2-C3-C4 80°; C3-C4-S5-H25 17°; N8-C9-N10-C11 18°; C9-N10-C11-C12 74°; N10-C11-C12-O13 56°; hydrogen bond N21-H···O16 1.91 Å", "energy_above_the_lowest_kcal_per_mol": 0.00}
{"conformer": "2", "shape": "C1-O2-C3-C4 115°; C3-C4-S5-H25 -1°; N8-C9-N10-C11 136°; C9-N10-C11-C12 -77°; N10-C11-C12-O13 57°; hydrogen bond N21-H···N8 2.09 Å", "energy_above_the_lowest_kcal_per_mol": 0.30}
{"conformer": "3", "shape": "C1-O2-C3-C4 97°; C3-C4-S5-H25 13°; N8-C9-N10-C11 137°; C9-N10-C11-C12 123°; N10-C11-C12-O13 -113°; hydrogen bond N21-H···N8 2.12 Å", "energy_above_the_lowest_kcal_per_mol": 0.66}
{"conformer": "4", "shape": "C1-O2-C3-C4 83°; C3-C4-S5-H25 13°; N8-C9-N10-C11 145°; C9-N10-C11-C12 107°; N10-C11-C12-O13 99°; hydrogen bond O16-H···N18 1.96 Å; hydrogen bond N21-H···N8 2.07 Å", "energy_above_the_lowest_kcal_per_mol": 1.90}
{"conformer": "5", "shape": "C1-O2-C3-C4 108°; C3-C4-S5-H25 -176°; N8-C9-N10-C11 135°; C9-N10-C11-C12 -66°; N10-C11-C12-O13 -54°; hydrogen bond N21-H···N8 2.05 Å", "energy_above_the_lowest_kcal_per_mol": 3.08}

### COc1c(SC(C)=O)cc(C)cc1Sc1cnoc1

{"conformer": "1", "shape": "C1-O2-C3-C4 94°; C3-C4-S5-C6 64°; C4-S5-C6-C7 -174°; C12-C13-S14-C15 115°; C13-S14-C15-C16 -165°", "energy_above_the_lowest_kcal_per_mol": 0.00}
{"conformer": "2", "shape": "C1-O2-C3-C4 95°; C3-C4-S5-C6 64°; C4-S5-C6-C7 -178°; C12-C13-S14-C15 102°; C13-S14-C15-C16 50°", "energy_above_the_lowest_kcal_per_mol": 0.56}
{"conformer": "3", "shape": "C1-O2-C3-C4 93°; C3-C4-S5-C6 -99°; C4-S5-C6-C7 180°; C12-C13-S14-C15 107°; C13-S14-C15-C16 72°", "energy_above_the_lowest_kcal_per_mol": 1.09}
{"conformer": "4", "shape": "C1-O2-C3-C4 -95°; C3-C4-S5-C6 100°; C4-S5-C6-C7 177°; C12-C13-S14-C15 -126°; C13-S14-C15-C16 50°", "energy_above_the_lowest_kcal_per_mol": 2.03}

### COc1c(SCC(C)(C)C)ccc2c(C)cccc12

{"conformer": "1", "shape": "C1-O2-C3-C4 87°; C3-C4-S5-C6 58°; C4-S5-C6-C7 86°; S5-C6-C7-C8 -180°", "energy_above_the_lowest_kcal_per_mol": 0.00}
{"conformer": "2", "shape": "C1-O2-C3-C4 88°; C3-C4-S5-C6 63°; C4-S5-C6-C7 -154°; S5-C6-C7-C8 -176°", "energy_above_the_lowest_kcal_per_mol": 0.54}
{"conformer": "3", "shape": "C1-O2-C3-C4 84°; C3-C4-S5-C6 120°; C4-S5-C6-C7 -89°; S5-C6-C7-C8 179°", "energy_above_the_lowest_kcal_per_mol": 0.74}
{"conformer": "4", "shape": "C1-O2-C3-C4 86°; C3-C4-S5-C6 56°; C4-S5-C6-C7 153°; S5-C6-C7-C8 -66°", "energy_above_the_lowest_kcal_per_mol": 1.11}